Electron affinities of radicals (calculated, isolated molecules, 298.15 K, ±1.9 kJ/mol)

radical: anion | electron affinity (kJ/mol)
[S]C1CCC1: [S-]C1CCC1 | 199.5
[O]CCC1CCC1Br: [O-]CCC1CCC1Br | 214.9
[C]#CC1CCC(Br)C1: [C-]#CC1CCC(Br)C1 | 305.1